Effects of one substituent, computed (isolated molecules, 298.15 K, ±0.5 kcal/mol):

Bond dissociation enthalpy:

{"substituent": "methylsulfinyl", "molecule": "CS(=O)COS(=O)(=O)c1ccccc1", "product": "CS(=O)CO[S](=O)=O + [c]1ccccc1", "bond_dissociation_enthalpy_kcal_per_mol": 86.9}
{"substituent": "methylthio", "molecule": "CSCOS(=O)(=O)c1ccccc1", "product": "CSCO[S](=O)=O + [c]1ccccc1", "bond_dissociation_enthalpy_kcal_per_mol": 87.7}
{"substituent": "vinyl", "molecule": "C=CCOS(=O)(=O)c1ccccc1", "product": "C=CCO[S](=O)=O + [c]1ccccc1", "bond_dissociation_enthalpy_kcal_per_mol": 88.0}
{"substituent": "methyl", "molecule": "CCOS(=O)(=O)c1ccccc1", "product": "CCO[S](=O)=O + [c]1ccccc1", "bond_dissociation_enthalpy_kcal_per_mol": 88.7}
{"substituent": "H", "molecule": "COS(=O)(=O)c1ccccc1", "product": "CO[S](=O)=O + [c]1ccccc1", "bond_dissociation_enthalpy_kcal_per_mol": 88.7}
{"substituent": "cyclobutyl", "molecule": "O=S(=O)(OCC1CCC1)c1ccccc1", "product": "O=[S](=O)OCC1CCC1 + [c]1ccccc1", "bond_dissociation_enthalpy_kcal_per_mol": 88.8}
{"substituent": "isopropyl", "molecule": "CC(C)COS(=O)(=O)c1ccccc1", "product": "CC(C)CO[S](=O)=O + [c]1ccccc1", "bond_dissociation_enthalpy_kcal_per_mol": 88.9}
{"substituent": "silyl", "molecule": "O=S(=O)(OC[SiH3])c1ccccc1", "product": "O=[S](=O)OC[SiH3] + [c]1ccccc1", "bond_dissociation_enthalpy_kcal_per_mol": 88.9}
{"substituent": "hydroxymethyl", "molecule": "O=S(=O)(OCCO)c1ccccc1", "product": "O=[S](=O)OCCO + [c]1ccccc1", "bond_dissociation_enthalpy_kcal_per_mol": 88.9}
{"substituent": "tert-butyl", "molecule": "CC(C)(C)COS(=O)(=O)c1ccccc1", "product": "CC(C)(C)CO[S](=O)=O + [c]1ccccc1", "bond_dissociation_enthalpy_kcal_per_mol": 89.1}
{"substituent": "phenyl", "molecule": "O=S(=O)(OCc1ccccc1)c1ccccc1", "product": "O=[S](=O)OCc1ccccc1 + [c]1ccccc1", "bond_dissociation_enthalpy_kcal_per_mol": 89.5}
{"substituent": "cyanomethyl", "molecule": "N#CCCOS(=O)(=O)c1ccccc1", "product": "N#CCCO[S](=O)=O + [c]1ccccc1", "bond_dissociation_enthalpy_kcal_per_mol": 90.0}

Deprotonation enthalpy:

{"substituent": "nitro", "molecule": "O=C(CO)OC[N+](=O)[O-]", "product": "O=C(CO)O[CH-][N+](=O)[O-]", "deprotonation_enthalpy_kcal_per_mol": 344.7}
{"substituent": "formyl", "molecule": "O=CCOC(=O)CO", "product": "O=C[CH-]OC(=O)CO", "deprotonation_enthalpy_kcal_per_mol": 348.4}
{"substituent": "acetyl", "molecule": "CC(=O)COC(=O)CO", "product": "CC(=O)[CH-]OC(=O)CO", "deprotonation_enthalpy_kcal_per_mol": 350.2}
{"substituent": "carboxy", "molecule": "O=C(O)COC(=O)CO", "product": "O=C(O)[CH-]OC(=O)CO", "deprotonation_enthalpy_kcal_per_mol": 355.2}
{"substituent": "methylsulfonyl", "molecule": "CS(=O)(=O)COC(=O)CO", "product": "CS(=O)(=O)[CH-]OC(=O)CO", "deprotonation_enthalpy_kcal_per_mol": 357.1}
{"substituent": "cyano", "molecule": "N#CCOC(=O)CO", "product": "N#C[CH-]OC(=O)CO", "deprotonation_enthalpy_kcal_per_mol": 358.1}
{"substituent": "methoxycarbonyl", "molecule": "COC(=O)COC(=O)CO", "product": "COC(=O)[CH-]OC(=O)CO", "deprotonation_enthalpy_kcal_per_mol": 358.5}
{"substituent": "carbamoyl", "molecule": "NC(=O)COC(=O)CO", "product": "NC(=O)[CH-]OC(=O)CO", "deprotonation_enthalpy_kcal_per_mol": 362.0}

Proton affinity:

{"substituent": "nitro", "molecule": "N=C(C[N+](=O)[O-])OCC=O", "product": "[NH2+]=C(C[N+](=O)[O-])OCC=O", "proton_affinity_kcal_per_mol": 211.0}
{"substituent": "cyano", "molecule": "N#CCC(=N)OCC=O", "product": "N#CCC(=[NH2+])OCC=O", "proton_affinity_kcal_per_mol": 212.5}
{"substituent": "H", "molecule": "CC(=N)OCC=O", "product": "CC(=[NH2+])OCC=O", "proton_affinity_kcal_per_mol": 221.6}
{"substituent": "2-thienyl", "molecule": "N=C(Cc1cccs1)OCC=O", "product": "[NH2+]=C(Cc1cccs1)OCC=O", "proton_affinity_kcal_per_mol": 224.7}
{"substituent": "oxiranyl", "molecule": "N=C(CC1CO1)OCC=O", "product": "[NH2+]=C(CC1CO1)OCC=O", "proton_affinity_kcal_per_mol": 226.1}
{"substituent": "trimethylsilyl", "molecule": "C[Si](C)(C)CC(=N)OCC=O", "product": "C[Si](C)(C)CC(=[NH2+])OCC=O", "proton_affinity_kcal_per_mol": 229.5}